**Bond dissociation enthalpies (computed, gas phase, 298.15 K, ±0.03 eV)**

CC(=O)Nc1cccc2ccc(C(N)=O)cc12

| bond | radicals formed | bond dissociation enthalpy (eV) |
| --- | --- | --- |
| C-C | [CH3] (methyl radical) + NC(=O)c1ccc2cccc(N[C]=O)c2c1 | 3.830 |
| C-N | C[C]=O (acetyl radical) + [NH]c1cccc2ccc(C(N)=O)cc12 | 3.383 |
| C-N | CC([NH])=O + NC(=O)c1ccc2ccc[c]c2c1 | 4.744 |
| C-C | CC(=O)Nc1cccc2cc[c]cc12 + N[C]=O | 4.413 |
| C-N | CC(=O)Nc1cccc2ccc([C]=O)cc12 + [NH2] (amino radical) | 4.268 |
| C-H | [CH2]C(=O)Nc1cccc2ccc(C(N)=O)cc12 + [H] (hydrogen atom) | 4.240 |
| N-H | CC(=O)[N]c1cccc2ccc(C(N)=O)cc12 + [H] (hydrogen atom) | 3.973 |
| C-H | CC(=O)Nc1[c]ccc2ccc(C(N)=O)cc12 + [H] (hydrogen atom) | 4.901 |
| C-H | CC(=O)Nc1c[c]cc2ccc(C(N)=O)cc12 + [H] (hydrogen atom) | 4.887 |
| C-H | CC(=O)Nc1cc[c]c2ccc(C(N)=O)cc12 + [H] (hydrogen atom) | 4.939 |
| C-H | CC(=O)Nc1cccc2[c]cc(C(N)=O)cc12 + [H] (hydrogen atom) | 4.911 |
| C-H | CC(=O)Nc1cccc2c[c]c(C(N)=O)cc12 + [H] (hydrogen atom) | 4.817 |
| N-H | CC(=O)Nc1cccc2ccc(C([NH])=O)cc12 + [H] (hydrogen atom) | 4.790 |
| C-H | CC(=O)Nc1cccc2ccc(C(N)=O)[c]c12 + [H] (hydrogen atom) | 4.763 |

CC(=O)Nc1cccc2ccc(C=O)cc12

| bond | radicals formed | bond dissociation enthalpy (eV) |
| --- | --- | --- |
| C-C | [CH3] (methyl radical) + O=[C]Nc1cccc2ccc(C=O)cc12 | 3.829 |
| C-N | C[C]=O (acetyl radical) + [NH]c1cccc2ccc(C=O)cc12 | 3.372 |
| C-N | CC([NH])=O + O=Cc1ccc2ccc[c]c2c1 | 4.710 |
| C-C | CC(=O)Nc1cccc2cc[c]cc12 + [CH]=O (formyl radical) | 4.327 |
| C-H | [CH2]C(=O)Nc1cccc2ccc(C=O)cc12 + [H] (hydrogen atom) | 4.240 |
| N-H | CC(=O)[N]c1cccc2ccc(C=O)cc12 + [H] (hydrogen atom) | 3.964 |
| C-H | CC(=O)Nc1[c]ccc2ccc(C=O)cc12 + [H] (hydrogen atom) | 4.902 |
| C-H | CC(=O)Nc1c[c]cc2ccc(C=O)cc12 + [H] (hydrogen atom) | 4.887 |
| C-H | CC(=O)Nc1cc[c]c2ccc(C=O)cc12 + [H] (hydrogen atom) | 4.940 |
| C-H | CC(=O)Nc1cccc2[c]cc(C=O)cc12 + [H] (hydrogen atom) | 4.917 |
| C-H | CC(=O)Nc1cccc2c[c]c(C=O)cc12 + [H] (hydrogen atom) | 4.930 |
| C-H | CC(=O)Nc1cccc2ccc([C]=O)cc12 + [H] (hydrogen atom) | 3.940 |
| C-H | CC(=O)Nc1cccc2ccc(C=O)[c]c12 + [H] (hydrogen atom) | 4.854 |

CC(=O)Nc1cccc2ccc(CN)cc12

| bond | radicals formed | bond dissociation enthalpy (eV) |
| --- | --- | --- |
| C-C | [CH3] (methyl radical) + NCc1ccc2cccc(N[C]=O)c2c1 | 3.803 |
| C-N | C[C]=O (acetyl radical) + [NH]c1cccc2ccc(CN)cc12 | 3.392 |
| C-N | CC([NH])=O + NCc1ccc2ccc[c]c2c1 | 4.728 |
| C-C | CC(=O)Nc1cccc2cc[c]cc12 + [CH2]N | 4.179 |
| C-N | [CH2]c1ccc2cccc(NC(C)=O)c2c1 + [NH2] (amino radical) | 3.156 |
| C-H | [CH2]C(=O)Nc1cccc2ccc(CN)cc12 + [H] (hydrogen atom) | 4.264 |
| N-H | CC(=O)[N]c1cccc2ccc(CN)cc12 + [H] (hydrogen atom) | 3.962 |
| C-H | CC(=O)Nc1[c]ccc2ccc(CN)cc12 + [H] (hydrogen atom) | 4.896 |
| C-H | CC(=O)Nc1c[c]cc2ccc(CN)cc12 + [H] (hydrogen atom) | 4.885 |
| C-H | CC(=O)Nc1cc[c]c2ccc(CN)cc12 + [H] (hydrogen atom) | 4.927 |
| C-H | CC(=O)Nc1cccc2[c]cc(CN)cc12 + [H] (hydrogen atom) | 4.900 |
| C-H | CC(=O)Nc1cccc2c[c]c(CN)cc12 + [H] (hydrogen atom) | 4.889 |
| C-H | CC(=O)Nc1cccc2ccc([CH]N)cc12 + [H] (hydrogen atom) | 3.451 |
| N-H | CC(=O)Nc1cccc2ccc(C[NH])cc12 + [H] (hydrogen atom) | 4.321 |
| C-H | CC(=O)Nc1cccc2ccc(CN)[c]c12 + [H] (hydrogen atom) | 4.788 |

CC(=O)Nc1cccc2ccc(CO)cc12

| bond | radicals formed | bond dissociation enthalpy (eV) |
| --- | --- | --- |
| C-C | [CH3] (methyl radical) + O=[C]Nc1cccc2ccc(CO)cc12 | 3.807 |
| C-N | C[C]=O (acetyl radical) + [NH]c1cccc2ccc(CO)cc12 | 3.373 |
| C-N | CC([NH])=O + OCc1ccc2ccc[c]c2c1 | 4.706 |
| C-C | CC(=O)Nc1cccc2cc[c]cc12 + [CH2]O | 4.327 |
| C-O | [CH2]c1ccc2cccc(NC(C)=O)c2c1 + [OH] (hydroxyl radical) | 3.489 |
| C-H | [CH2]C(=O)Nc1cccc2ccc(CO)cc12 + [H] (hydrogen atom) | 4.237 |
| N-H | CC(=O)[N]c1cccc2ccc(CO)cc12 + [H] (hydrogen atom) | 3.976 |
| C-H | CC(=O)Nc1[c]ccc2ccc(CO)cc12 + [H] (hydrogen atom) | 4.897 |
| C-H | CC(=O)Nc1c[c]cc2ccc(CO)cc12 + [H] (hydrogen atom) | 4.884 |
| C-H | CC(=O)Nc1cc[c]c2ccc(CO)cc12 + [H] (hydrogen atom) | 4.928 |
| C-H | CC(=O)Nc1cccc2[c]cc(CO)cc12 + [H] (hydrogen atom) | 4.906 |
| C-H | CC(=O)Nc1cccc2c[c]c(CO)cc12 + [H] (hydrogen atom) | 4.890 |
| C-H | CC(=O)Nc1cccc2ccc([CH]O)cc12 + [H] (hydrogen atom) | 3.541 |
| O-H | CC(=O)Nc1cccc2ccc(C[O])cc12 + [H] (hydrogen atom) | 4.533 |
| C-H | CC(=O)Nc1cccc2ccc(CO)[c]c12 + [H] (hydrogen atom) | 4.794 |

CC(=O)Nc1cccc2ccc(N(C)C)cc12

| bond | radicals formed | bond dissociation enthalpy (eV) |
| --- | --- | --- |
| C-C | [CH3] (methyl radical) + CN(C)c1ccc2cccc(N[C]=O)c2c1 | 3.815 |
| C-N | C[C]=O (acetyl radical) + CN(C)c1ccc2cccc([NH])c2c1 | 3.333 |
| C-N | CC([NH])=O + CN(C)c1ccc2ccc[c]c2c1 | 4.717 |
| C-N | CC(=O)Nc1cccc2cc[c]cc12 + C[N]C | 4.140 |
| C-N | C[N]c1ccc2cccc(NC(C)=O)c2c1 + [CH3] (methyl radical) | 2.960 |
| C-H | [CH2]C(=O)Nc1cccc2ccc(N(C)C)cc12 + [H] (hydrogen atom) | 4.261 |
| N-H | CC(=O)[N]c1cccc2ccc(N(C)C)cc12 + [H] (hydrogen atom) | 3.889 |
| C-H | CC(=O)Nc1[c]ccc2ccc(N(C)C)cc12 + [H] (hydrogen atom) | 4.921 |
| C-H | CC(=O)Nc1c[c]cc2ccc(N(C)C)cc12 + [H] (hydrogen atom) | 4.906 |
| C-H | CC(=O)Nc1cc[c]c2ccc(N(C)C)cc12 + [H] (hydrogen atom) | 4.906 |
| C-H | CC(=O)Nc1cccc2[c]cc(N(C)C)cc12 + [H] (hydrogen atom) | 4.894 |
| C-H | CC(=O)Nc1cccc2c[c]c(N(C)C)cc12 + [H] (hydrogen atom) | 4.812 |
| C-H | [CH2]N(C)c1ccc2cccc(NC(C)=O)c2c1 + [H] (hydrogen atom) | 3.904 |
| C-H | CC(=O)Nc1cccc2ccc(N(C)C)[c]c12 + [H] (hydrogen atom) | 4.753 |

CC(=O)Nc1cccc2ccc(N)cc12

| bond | radicals formed | bond dissociation enthalpy (eV) |
| --- | --- | --- |
| C-C | [CH3] (methyl radical) + Nc1ccc2cccc(N[C]=O)c2c1 | 3.800 |
| C-N | C[C]=O (acetyl radical) + [NH]c1cccc2ccc(N)cc12 | 3.325 |
| C-N | CC([NH])=O + Nc1ccc2ccc[c]c2c1 | 4.705 |
| C-N | CC(=O)Nc1cccc2cc[c]cc12 + [NH2] (amino radical) | 4.532 |
| C-H | [CH2]C(=O)Nc1cccc2ccc(N)cc12 + [H] (hydrogen atom) | 4.242 |
| N-H | CC(=O)[N]c1cccc2ccc(N)cc12 + [H] (hydrogen atom) | 3.887 |
| C-H | CC(=O)Nc1[c]ccc2ccc(N)cc12 + [H] (hydrogen atom) | 4.901 |
| C-H | CC(=O)Nc1c[c]cc2ccc(N)cc12 + [H] (hydrogen atom) | 4.901 |
| C-H | CC(=O)Nc1cc[c]c2ccc(N)cc12 + [H] (hydrogen atom) | 4.901 |
| C-H | CC(=O)Nc1cccc2[c]cc(N)cc12 + [H] (hydrogen atom) | 4.905 |
| C-H | CC(=O)Nc1cccc2c[c]c(N)cc12 + [H] (hydrogen atom) | 4.915 |
| N-H | CC(=O)Nc1cccc2ccc([NH])cc12 + [H] (hydrogen atom) | 3.841 |
| C-H | CC(=O)Nc1cccc2ccc(N)[c]c12 + [H] (hydrogen atom) | 4.815 |